Conformers (computed, isolated molecules, atoms numbered as in the SMILES, hydrogens last, ±0.004 eV)

O=C[C@H](C[C@@H]1CO1)c1ccc(Cl)cc1:

conformer: shape | ΔE (eV)
1: O1-C2-C3-C4 9°; C2-C3-C4-C5 71°; C3-C4-C5-C6 138°; C2-C3-C8-C9 57° | 0.000
2: O1-C2-C3-C4 17°; C2-C3-C4-C5 72°; C3-C4-C5-C6 -99°; C2-C3-C8-C9 -122° | 0.054
3: O1-C2-C3-C4 5°; C2-C3-C4-C5 177°; C3-C4-C5-C6 -91°; C2-C3-C8-C9 -122° | 0.055
4: O1-C2-C3-C4 3°; C2-C3-C4-C5 175°; C3-C4-C5-C6 150°; C2-C3-C8-C9 -122° | 0.060
5: O1-C2-C3-C4 -1°; C2-C3-C4-C5 -69°; C3-C4-C5-C6 -90°; C2-C3-C8-C9 -142° | 0.064

O=C[C@H](C[C@H]1CO1)c1ccc([N+](=O)[O-])cc1:

1: O1-C2-C3-C4 5°; C2-C3-C4-C5 175°; C3-C4-C5-C6 -135°; C2-C3-C8-C9 -127°; C10-C11-N12-O13 -179° | 0.000
2: O1-C2-C3-C4 119°; C2-C3-C4-C5 169°; C3-C4-C5-C6 -138°; C2-C3-C8-C9 -124°; C10-C11-N12-O13 0° | 0.053
3: O1-C2-C3-C4 5°; C2-C3-C4-C5 175°; C3-C4-C5-C6 95°; C2-C3-C8-C9 -124°; C10-C11-N12-O13 -179° | 0.058
4: O1-C2-C3-C4 -5°; C2-C3-C4-C5 -68°; C3-C4-C5-C6 -150°; C2-C3-C8-C9 45°; C10-C11-N12-O13 179° | 0.070
5: O1-C2-C3-C4 8°; C2-C3-C4-C5 68°; C3-C4-C5-C6 89°; C2-C3-C8-C9 57°; C10-C11-N12-O13 1° | 0.074

O=C[C@H](C[C@H]1CO1)c1ccccc1:

1: O1-C2-C3-C4 4°; C2-C3-C4-C5 176°; C3-C4-C5-C6 -137°; C2-C3-C8-C9 54° | 0.000
2: O1-C2-C3-C4 4°; C2-C3-C4-C5 174°; C3-C4-C5-C6 94°; C2-C3-C8-C9 -123° | 0.045
3: O1-C2-C3-C4 8°; C2-C3-C4-C5 81°; C3-C4-C5-C6 -21°; C2-C3-C8-C9 55° | 0.059
4: O1-C2-C3-C4 7°; C2-C3-C4-C5 68°; C3-C4-C5-C6 89°; C2-C3-C8-C9 -122° | 0.065